Bond dissociation enthalpy by substituent, calculated (isolated molecules, 298.15 K, from a machine-learned potential, ±0.5 kcal/mol)

| substituent | molecule | product | bond dissociation enthalpy (kcal/mol) |
| --- | --- | --- | --- |
| dimethylamino | CN(C)c1ccc(P(C)C)cc1 | CN(C)c1c[c]c(P(C)C)cc1 + [H] | 111.0 |
| H | dimethylphosphinobenzene, CP(C)c1ccccc1 | CP(C)c1[c]cccc1 + [H] | 111.3 |
| 2-thienyl | CP(C)c1ccc(-c2cccs2)cc1 | CP(C)c1[c]cc(-c2cccs2)cc1 + [H] | 111.4 |
| acetyl | CC(=O)c1ccc(P(C)C)cc1 | CC(=O)c1c[c]c(P(C)C)cc1 + [H] | 111.5 |
| methoxycarbonyl | COC(=O)c1ccc(P(C)C)cc1 | COC(=O)c1c[c]c(P(C)C)cc1 + [H] | 111.7 |
| cyano | CP(C)c1ccc(C#N)cc1 | CP(C)c1[c]cc(C#N)cc1 + [H] | 111.9 |

| substituent | molecule | product | bond dissociation enthalpy (kcal/mol) |
| --- | --- | --- | --- |
| bromo | O=C(O)C(NBr)C(F)F | O=[C]C(NBr)C(F)F + [OH] | 109.2 |
| dihydroxyboryl | O=C(O)C(NB(O)O)C(F)F | O=[C]C(NB(O)O)C(F)F + [OH] | 109.9 |
| cyclopropyl | O=C(O)C(NC1CC1)C(F)F | O=[C]C(NC1CC1)C(F)F + [OH] | 110.0 |
| dimethylphosphino | CP(C)NC(C(=O)O)C(F)F | CP(C)NC([C]=O)C(F)F + [OH] | 110.0 |
| trimethylsilyl | C[Si](C)(C)NC(C(=O)O)C(F)F | C[Si](C)(C)NC([C]=O)C(F)F + [OH] | 110.5 |
| fluoro | O=C(O)C(NF)C(F)F | O=[C]C(NF)C(F)F + [OH] | 110.5 |
| isopropyl | CC(C)NC(C(=O)O)C(F)F | CC(C)NC([C]=O)C(F)F + [OH] | 110.5 |
| H | NC(C(=O)O)C(F)F | NC([C]=O)C(F)F + [OH] | 110.6 |
| dimethylamino | CN(C)NC(C(=O)O)C(F)F | CN(C)NC([C]=O)C(F)F + [OH] | 111.0 |

| substituent | molecule | product | bond dissociation enthalpy (kcal/mol) |
| --- | --- | --- | --- |
| isopropyl | C#CN1CCN(C(C)C)CC1 | C#CN1C[CH]N(C(C)C)CC1 + [H] | 91.6 |
| H | C#CN1CCNCC1 | C#CN1C[CH]NCC1 + [H] | 92.6 |
| carbamoyl | C#CN1CCN(C(N)=O)CC1 | C#CN1C[CH]N(C(N)=O)CC1 + [H] | 92.8 |
| hydroxymethyl | C#CN1CCN(CO)CC1 | C#CN1C[CH]N(CO)CC1 + [H] | 92.9 |
| vinyl | C#CN1CCN(C=C)CC1 | C#CN1C[CH]N(C=C)CC1 + [H] | 93.1 |
| methyl | C#CN1CCN(C)CC1 | C#CN1C[CH]N(C)CC1 + [H] | 93.3 |
| dimethylamino | C#CN1CCN(N(C)C)CC1 | C#CN1C[CH]N(N(C)C)CC1 + [H] | 93.3 |
| cyclopropyl | C#CN1CCN(C2CC2)CC1 | C#CN1C[CH]N(C2CC2)CC1 + [H] | 93.8 |
| methylthio | C#CN1CCN(SC)CC1 | C#CN1C[CH]N(SC)CC1 + [H] | 94.0 |
| amino | C#CN1CCN(N)CC1 | C#CN1C[CH]N(N)CC1 + [H] | 94.0 |
| methoxycarbonyl | C#CN1CCN(C(=O)OC)CC1 | C#CN1C[CH]N(C(=O)OC)CC1 + [H] | 94.5 |
| nitro | C#CN1CCN([N+](=O)[O-])CC1 | C#CN1C[CH]N([N+](=O)[O-])CC1 + [H] | 94.6 |
| formyl | C#CN1CCN(C=O)CC1 | C#CN1C[CH]N(C=O)CC1 + [H] | 94.8 |
| mercapto | C#CN1CCN(S)CC1 | C#CN1C[CH]N(S)CC1 + [H] | 95.0 |
| ethynyl | C#CN1CCN(C#C)CC1 | C#CN1[CH]CN(C#C)CC1 + [H] | 95.1 |
| carboxy | C#CN1CCN(C(=O)O)CC1 | C#CN1C[CH]N(C(=O)O)CC1 + [H] | 95.3 |
| methylsulfonyl | C#CN1CCN(S(C)(=O)=O)CC1 | C#CN1C[CH]N(S(C)(=O)=O)CC1 + [H] | 95.7 |
| cyano | C#CN1CCN(C#N)CC1 | C#CN1C[CH]N(C#N)CC1 + [H] | 96.1 |
| methoxy | C#CN1CCN(OC)CC1 | C#CN1C[CH]N(OC)CC1 + [H] | 96.4 |
| acetoxy | C#CN1CCN(OC(C)=O)CC1 | C#CN1C[CH]N(OC(C)=O)CC1 + [H] | 96.6 |